Conformers (calculated, gas phase, atoms numbered as in the SMILES, hydrogens last, from a machine-learned potential, ±0.004 eV)

**COC/N=C/CC(C)=O**

| conformer | shape | ΔE (eV) |
| --- | --- | --- |
| 1 | C1-O2-C3-N4 70°; O2-C3-N4-C5 131°; N4-C5-C6-C7 -123°; C5-C6-C7-C8 176° | 0.000 |
| 2 | C1-O2-C3-N4 70°; O2-C3-N4-C5 129°; N4-C5-C6-C7 108°; C5-C6-C7-C8 -86° | 0.003 |
| 3 | C1-O2-C3-N4 -67°; O2-C3-N4-C5 130°; N4-C5-C6-C7 123°; C5-C6-C7-C8 -170° | 0.007 |
| 4 | C1-O2-C3-N4 69°; O2-C3-N4-C5 128°; N4-C5-C6-C7 -102°; C5-C6-C7-C8 87° | 0.007 |
| 5 | C1-O2-C3-N4 -67°; O2-C3-N4-C5 132°; N4-C5-C6-C7 128°; C5-C6-C7-C8 -170° | 0.008 |

**COC/N=C\NC(C)=O**

| conformer | shape | ΔE (eV) |
| --- | --- | --- |
| 1 | C1-O2-C3-N4 -69°; O2-C3-N4-C5 -41°; N4-C5-N6-C7 -177°; C5-N6-C7-C8 -176°; hydrogen bond N6-H···O2 1.98 Å | 0.000 |
| 2 | C1-O2-C3-N4 -69°; O2-C3-N4-C5 -39°; N4-C5-N6-C7 -179°; C5-N6-C7-C8 179°; hydrogen bond N6-H···O2 1.99 Å | 0.003 |
| 3 | C1-O2-C3-N4 -180°; O2-C3-N4-C5 0°; N4-C5-N6-C7 -180°; C5-N6-C7-C8 -180°; hydrogen bond N6-H···O2 1.92 Å | 0.042 |
| 4 | C1-O2-C3-N4 69°; O2-C3-N4-C5 41°; N4-C5-N6-C7 178°; C5-N6-C7-C8 -3°; hydrogen bond N6-H···O2 2.01 Å | 0.067 |
| 5 | C1-O2-C3-N4 -180°; O2-C3-N4-C5 1°; N4-C5-N6-C7 -179°; C5-N6-C7-C8 0°; hydrogen bond N6-H···O2 1.93 Å | 0.104 |

**COC/N=C/[SiH3]**

| conformer | shape | ΔE (eV) |
| --- | --- | --- |
| 1 | C1-O2-C3-N4 83°; O2-C3-N4-C5 8° | 0.000 |
| 2 | C1-O2-C3-N4 179°; O2-C3-N4-C5 0° | 0.015 |
| 3 | C1-O2-C3-N4 180°; O2-C3-N4-C5 178° | 0.202 |

**COC/N=C\[SiH3]**

| conformer | shape | ΔE (eV) |
| --- | --- | --- |
| 1 | C1-O2-C3-N4 86°; O2-C3-N4-C5 22° | 0.000 |
| 2 | C1-O2-C3-N4 -158°; O2-C3-N4-C5 12° | 0.023 |
| 3 | C1-O2-C3-N4 69°; O2-C3-N4-C5 156° | 0.142 |
| 4 | C1-O2-C3-N4 -180°; O2-C3-N4-C5 -180° | 0.260 |

**COC/N=C/c1ccc([N+](=O)[O-])cc1**

| conformer | shape | ΔE (eV) |
| --- | --- | --- |
| 1 | C1-O2-C3-N4 179°; O2-C3-N4-C5 0°; N4-C5-C6-C7 0°; C8-C9-N10-O11 0° | 0.000 |
| 2 | C1-O2-C3-N4 -84°; O2-C3-N4-C5 -8°; N4-C5-C6-C7 -1°; C8-C9-N10-O11 179° | 0.002 |
| 3 | C1-O2-C3-N4 66°; O2-C3-N4-C5 -137°; N4-C5-C6-C7 -180°; C8-C9-N10-O11 180° | 0.068 |

**COC/N=C/c1ccncc1**

| conformer | shape | ΔE (eV) |
| --- | --- | --- |
| 1 | C1-O2-C3-N4 -84°; O2-C3-N4-C5 -8°; N4-C5-C6-C7 -180° | 0.000 |
| 2 | C1-O2-C3-N4 178°; O2-C3-N4-C5 0°; N4-C5-C6-C7 0° | 0.002 |
| 3 | C1-O2-C3-N4 -69°; O2-C3-N4-C5 -129°; N4-C5-C6-C7 0° | 0.050 |
| 4 | C1-O2-C3-N4 66°; O2-C3-N4-C5 -137°; N4-C5-C6-C7 -180° | 0.062 |
| 5 | C1-O2-C3-N4 -180°; O2-C3-N4-C5 -180°; N4-C5-C6-C7 180° | 0.175 |